# Enthalpies of isomers, computed (isolated molecules, 298.15 K, ±0.01 eV)

## C14H21N5O2S

| isomer | relative enthalpy (eV) |
| --- | --- |
| CC(=O)N[C@]12C[C@@H](OCc3ccnnc3)CS[C@@H]1C[C@H](N)N2 | 0.000 |
| CC(=O)N[C@]12C[C@@H](OCc3ccnnc3)CS[C@H]1C[C@H](N)N2 | 0.046 |
| CC(=O)N[C@]12C[C@H](OCc3ccnnc3)CS[C@@H]1C[C@@H](N)N2 | 0.087 |
| CC(=O)N[C@]12C[C@H](OCc3ccnnc3)CS[C@H]1C[C@@H](N)N2 | 0.131 |

## C7H7ClS

| isomer | relative enthalpy (eV) |
| --- | --- |
| C/C(=C\Cl)c1cccs1 | 0.000 |
| C/C(=C/Cl)c1cccs1 | 0.037 |

## C7H14O5

| isomer | relative enthalpy (eV) |
| --- | --- |
| O=C(O)CC[C@H](O)[C@@H](O)CCO | 0.000 |
| O=C(O)CC[C@H](O)[C@H](O)CCO | 0.012 |